## Cube of single atoms of Ca and F, Ca11F8, calculated

Start (Å):
Ca (-0.02, -0.05, -0.01); Ca (2.41, -0.05, 0.02); Ca (4.82, 0.17, 0.06); F (5.19, 2.09, 0.07); Ca (5.21, 4.72, -0.11); Ca (3.24, 5.19, -0.12); F (0.83, 5.05, 0.09); Ca (-0.03, 3.47, -0.00); F (0.03, 0.02, 3.80); Ca (3.58, -0.07, 5.20); F (5.23, 0.90, 5.21); F (5.04, 3.17, 5.22); F (4.66, 5.13, 5.12); Ca (2.21, 5.16, 5.04); Ca (-0.07, 4.97, 5.17); F (0.03, 2.39, 5.02); Ca (5.04, 0.07, 2.57); Ca (5.11, 5.16, 2.63); F (-0.04, 5.15, 2.49)

Relaxed: Ca9F7 and Ca2F
Energy released: 36.7 eV, ±2%

Relaxed positions (Å):
Ca (-1.33, 0.34, 2.36); Ca (2.06, 1.30, 1.53); Ca (5.37, 1.51, 0.02); F (7.09, 2.52, -0.77); Ca (7.22, 4.54, -0.17); Ca (3.06, 4.52, -0.11); F (0.98, 4.94, -0.50); Ca (-0.44, 3.90, 0.72); F (0.83, -0.11, 2.78); Ca (1.33, 0.42, 4.91); F (3.35, -0.32, 5.06); F (6.33, 2.19, 4.48); F (4.56, 4.97, 4.40); Ca (2.61, 4.22, 3.92); Ca (-0.84, 3.56, 4.28); F (0.75, 4.88, 4.77); Ca (4.86, 0.74, 3.95); Ca (6.17, 4.02, 3.37); F (-1.49, 4.52, 2.47)

Heated to 2200 K, 1.5 ps at each temperature: Ca11F8

---

## Heart of single atoms of C, C20

Start (Å):
C (0.05, 1.64, -0.02); C (0.73, 2.88, 0.04); C (2.06, 3.62, -0.09); C (3.53, 3.64, 0.03); C (4.66, 2.66, 0.08); C (5.20, 1.19, -0.06); C (4.52, -0.33, 0.05); C (3.57, -1.51, -0.10); C (2.50, -2.49, -0.06); C (1.25, -3.43, -0.02); C (0.33, -4.66, -0.03); C (-1.43, -3.44, -0.10); C (-2.56, -2.49, 0.13); C (-3.67, -1.50, 0.01); C (-4.55, -0.18, 0.01); C (-5.08, 1.32, 0.02); C (-4.75, 2.68, -0.08); C (-3.46, 3.46, -0.06); C (-1.92, 3.66, -0.07); C (-0.60, 2.93, 0.00)

Relaxed: C20
Energy released: 704 kcal/mol, ±2%

---

## Ladder of single atoms of C and O, C9O8

Start (Å):
C -0.00 -0.03 -0.02
C 0.04 1.23 0.04
C -0.05 2.46 -0.02
C 0.06 3.44 0.03
C -0.05 4.81 0.01
C 0.01 6.00 -0.05
C 0.05 7.12 0.04
O 2.50 -0.03 0.07
O 2.52 1.14 -0.01
O 2.53 2.41 0.11
O 2.48 3.64 -0.02
O 2.55 4.71 -0.06
O 2.56 5.98 -0.16
O 2.46 7.19 -0.13
C 1.25 1.41 -0.07
O 1.33 3.78 0.04
C 1.32 6.14 0.04

Relaxed: C9O5 and O3
Energy released: 69.8 eV, ±2%

Heated to 2200 K, 1.5 ps at each temperature: C8O4, O3 and CO (carbon monoxide)

---

## Snake of single atoms of H and N, H6N6

Start (Å):
N -0.09 -0.05 0.01
H 0.50 0.83 0.08
N 1.27 1.11 0.06
H 1.79 0.74 -0.03
N 2.25 -0.02 -0.01
H 2.80 -0.83 0.04
N 3.51 -1.28 -0.07
H 4.11 -0.56 0.01
N 4.61 0.14 -0.03
H 5.08 0.80 0.07
N 5.84 1.19 -0.09
H 6.44 0.37 -0.06

Relaxed: 2 H2N2, H2N and N
Energy released: 43.8 eV, ±2%

Relaxed positions (Å):
N -1.24 -1.25 -0.15
H 0.19 1.00 0.20
N 1.18 1.26 0.06
H 2.71 0.53 -0.61
N 1.73 0.28 -0.48
H 2.77 -2.13 -0.34
N 3.70 -2.48 -0.09
H 4.23 -1.61 0.04
N 4.91 0.86 0.00
H 5.54 2.36 1.09
N 5.70 1.92 0.19
H 6.68 1.69 0.07

Heated to 2200 K, 1.5 ps at each temperature: H2N2, H2N, N2, N and 2 H

---

## Spiral of single atoms of C and F, C12F16

Start (Å):
C (-0.32, 0.78, 0.13); C (-1.07, -1.30, -0.00); F (0.08, -2.03, 0.09); F (1.36, -1.66, -0.04); F (2.43, -0.78, -0.10); F (2.71, 0.56, -0.01); C (2.32, 1.77, 0.06); F (1.23, 2.81, -0.02); F (0.01, 3.23, 0.04); C (-1.35, 3.37, 0.00); C (-2.56, 2.56, -0.01); F (-3.52, 1.49, 0.03); F (-3.91, 0.21, 0.06); F (-3.83, -1.12, 0.10); C (-3.47, -2.39, 0.01); C (-2.75, -3.43, 0.09); C (-1.50, -4.24, 0.01); F (-0.21, -4.63, -0.06); F (1.24, -4.54, -0.02); F (2.47, -4.14, -0.09); F (3.59, -3.38, 0.09); C (4.46, -2.43, 0.02); C (5.02, -1.15, 0.06); F (5.20, 0.24, 0.02); F (5.09, 1.61, 0.01); C (4.70, 2.92, 0.05); C (3.84, 3.93, -0.10); F (3.00, 5.10, 0.14)

Relaxed: C4F4, C3F2, 2 C2F2, CF2 (difluorocarbene) and 2 F2 (fluorine)
Energy released: 73.0 eV, ±2%

Relaxed positions (Å):
C (-1.69, 0.54, 0.06); C (-1.93, -0.73, 0.14); F (-1.74, -1.60, -0.84); F (0.99, -1.66, -0.64); F (2.32, -1.23, -0.41); F (3.22, 1.59, -0.42); C (2.96, 2.27, 0.66); F (2.21, 3.25, 0.26); F (-0.59, 2.51, 0.64); C (-1.69, 1.87, 0.22); C (-2.75, 2.71, -0.07); F (-3.92, 2.33, -0.50); F (-2.38, -1.37, 1.20); F (-5.03, -2.65, 0.36); C (-4.54, -3.84, 0.19); C (-3.37, -4.35, 0.03); C (-2.37, -5.16, 0.16); F (-1.50, -5.69, -0.65); F (0.99, -4.74, 0.14); F (2.23, -4.19, 0.53); F (4.78, -2.96, 0.47); C (5.21, -1.78, 0.20); C (5.60, -0.70, -0.06); F (6.05, 0.47, -0.34); F (6.69, 3.39, 0.09); C (5.73, 4.21, -0.11); C (4.86, 4.99, -0.28); F (3.90, 5.82, -0.47)

Heated to 2200 K, 1.5 ps at each temperature: C4F4, C3F3, 2 C2F2, CF2 (difluorocarbene), F2 (fluorine) and F

---

## Wheel of single atoms of N, N26

Start (Å):
N 3.97 1.36 0.02
N 3.18 2.65 -0.06
N 2.16 3.66 -0.01
N 0.68 4.19 0.10
N -0.68 4.11 0.01
N -2.06 3.73 0.06
N -3.24 2.67 0.02
N -3.89 1.47 -0.03
N -4.33 0.04 -0.03
N -3.98 -1.52 0.03
N -3.29 -2.83 0.04
N -2.25 -3.87 -0.09
N -0.81 -4.05 0.06
N 0.65 -4.21 -0.00
N 2.28 -3.66 -0.04
N 3.21 -2.76 0.03
N 3.91 -1.48 0.01
N -2.90 -0.01 0.01
N -1.54 -0.00 -0.04
N -0.11 -0.05 0.06
N 1.45 0.10 0.06
N 2.84 0.01 0.10
N -0.09 -2.88 0.00
N -0.06 -1.47 -0.08
N -0.07 1.41 0.04
N 0.10 2.87 -0.05

Relaxed: 4 N3 and 7 N2
Energy released: 6592 kJ/mol, ±2%

Relaxed positions (Å):
N 5.63 2.44 -0.45
N 4.51 2.81 -0.43
N 3.39 3.18 -0.40
N 0.40 4.37 -0.03
N -2.67 5.05 -0.13
N -3.02 6.08 -0.00
N -5.95 3.96 0.06
N -6.99 4.08 -0.28
N -5.28 0.79 -0.08
N -5.36 -2.47 0.52
N -5.66 -3.30 1.16
N -2.44 -4.52 0.61
N -1.86 -4.81 1.50
N 1.81 -4.04 1.06
N 4.82 -4.52 -0.26
N 5.60 -3.65 -0.15
N 6.38 -2.78 -0.03
N -4.25 0.34 -0.41
N -3.21 -0.11 -0.74
N -0.20 -1.52 -0.36
N 3.49 -0.10 0.15
N 3.52 -1.20 0.12
N 1.29 -4.67 0.33
N 0.27 -1.16 -1.29
N 0.45 2.02 -0.16
N 0.42 3.19 -0.09

Heated to 2200 K, 1.5 ps at each temperature: 2 N3 and 10 N2